A distorted molecule: computed positions (Å) and forces (kcal/mol/Å, ±0.2); atoms in the order of the SMILES, hydrogens last

**C[Si](C)(C)c1ccnc(CCO)n1**

Energy above the relaxed shape: 3.5 kcal/mol

Positions:
C1 2.030 -2.779 -0.095
Si2 0.460 -1.784 -0.265
C3 -0.815 -2.317 0.983
C4 -0.219 -1.892 -1.995
C5 0.864 0.031 0.081
C6 2.131 0.534 0.355
C7 2.245 1.899 0.587
N8 1.200 2.722 0.565
C9 0.011 2.164 0.296
C10 -1.175 3.087 0.263
C11 -2.508 2.388 0.475
O12 -2.850 1.528 -0.594
N13 -0.197 0.868 0.048
H14 2.455 -2.685 0.905
H15 2.785 -2.462 -0.817
H16 1.831 -3.837 -0.271
H17 -1.624 -1.727 0.928
H18 -1.131 -3.345 0.805
H19 -0.422 -2.255 1.999
H20 -0.524 -2.913 -2.230
H21 -1.091 -1.248 -2.110
H22 0.524 -1.585 -2.732
H23 2.997 -0.109 0.388
H24 3.205 2.351 0.802
H25 -1.020 3.857 1.019
H26 -1.188 3.592 -0.706
H27 -2.487 1.838 1.423
H28 -3.299 3.132 0.540
H29 -2.118 0.900 -0.641

Forces:
C1 0.2 0.6 -0.5
Si2 1.3 -1.3 0.8
C3 66.0 -48.1 5.3
C4 0.0 0.1 -0.6
C5 0.4 -0.2 -0.2
C6 -1.1 0.1 0.0
C7 -0.7 0.4 0.1
N8 0.3 -0.8 -0.1
C9 0.2 0.8 0.1
C10 0.1 0.2 0.1
C11 -0.2 -0.7 0.0
O12 0.0 0.1 0.0
N13 0.2 -0.1 0.2
H14 0.0 -0.1 0.1
H15 0.0 -0.2 0.2
H16 -0.1 -0.2 -0.1
H17 -69.8 50.8 -4.9
H18 1.5 -0.7 0.0
H19 1.2 -1.0 -0.5
H20 0.0 -0.1 0.0
H21 -0.1 0.1 0.0
H22 -0.1 0.0 0.2
H23 0.5 -0.3 0.0
H24 0.3 0.2 0.0
H25 0.0 -0.3 -0.2
H26 -0.1 0.0 0.0
H27 0.0 0.3 -0.2
H28 -0.1 0.2 0.0
H29 0.0 0.1 0.2